## Effects of one substituent (computed, gas phase, 298.15 K, ±0.6 kcal/mol)

### Bond dissociation enthalpy

substituent: molecule | product | bond dissociation enthalpy (kcal/mol)
phenyl: CSCS(=O)(=O)NCc1ccccc1 | CSCS([NH])(=O)=O + [CH2]c1ccccc1 | 79.5
ethyl: CCCNS(=O)(=O)CSC | [CH2]CC + CSCS([NH])(=O)=O | 92.2
fluoro: CSCS(=O)(=O)NCF | CSCS([NH])(=O)=O + [CH2]F | 98.6
methyl: CCNS(=O)(=O)CSC | [CH2]C + CSCS([NH])(=O)=O | 91.8
acetyl: CSCS(=O)(=O)NCC(C)=O | CSCS([NH])(=O)=O + [CH2]C(C)=O | 87.2
methylthio: CSCNS(=O)(=O)CSC | [CH2]SC + CSCS([NH])(=O)=O | 84.8
carbamoyl: CSCS(=O)(=O)NCC(N)=O | CSCS([NH])(=O)=O + [CH2]C(N)=O | 89.2
mercapto: CSCS(=O)(=O)NCS | CSCS([NH])(=O)=O + [CH2]S | 85.6
methoxycarbonyl: COC(=O)CNS(=O)(=O)CSC | [CH2]C(=O)OC + CSCS([NH])(=O)=O | 86.5
dimethylamino: CSCS(=O)(=O)NCN(C)C | CSCS([NH])(=O)=O + [CH2]N(C)C | 86.5
formyl: CSCS(=O)(=O)NCC=O | CSCS([NH])(=O)=O + [CH2]C=O | 82.9
cyclopropyl: CSCS(=O)(=O)NCC1CC1 | CSCS([NH])(=O)=O + [CH2]C1CC1 | 90.0

vinyl: C#CCC(=O)Nc1cccc(C=C)c1 | C#CC[C]=O + C=Cc1cccc([NH])c1 | 86.9
ethynyl: C#CCC(=O)Nc1cccc(C#C)c1 | C#CC[C]=O + C#Cc1cccc([NH])c1 | 87.1
acetoxy: C#CCC(=O)Nc1cccc(OC(C)=O)c1 | C#CC[C]=O + CC(=O)Oc1cccc([NH])c1 | 86.9
bromo: C#CCC(=O)Nc1cccc(Br)c1 | C#CC[C]=O + [NH]c1cccc(Br)c1 | 87.1
carboxy: C#CCC(=O)Nc1cccc(C(=O)O)c1 | C#CC[C]=O + [NH]c1cccc(C(=O)O)c1 | 87.7
methoxycarbonyl: C#CCC(=O)Nc1cccc(C(=O)OC)c1 | C#CC[C]=O + COC(=O)c1cccc([NH])c1 | 87.6
aminomethyl: C#CCC(=O)Nc1cccc(CN)c1 | C#CC[C]=O + [NH]c1cccc(CN)c1 | 86.7
methoxy: C#CCC(=O)Nc1cccc(OC)c1 | C#CC[C]=O + COc1cccc([NH])c1 | 86.8
methylthio: C#CCC(=O)Nc1cccc(SC)c1 | C#CC[C]=O + CSc1cccc([NH])c1 | 87.0
hydroxymethyl: C#CCC(=O)Nc1cccc(CO)c1 | C#CC[C]=O + [NH]c1cccc(CO)c1 | 86.8
mercapto: C#CCC(=O)Nc1cccc(S)c1 | C#CC[C]=O + [NH]c1cccc(S)c1 | 87.2
cyclopropyl: C#CCC(=O)Nc1cccc(C2CC2)c1 | C#CC[C]=O + [NH]c1cccc(C2CC2)c1 | 86.7

### Deprotonation enthalpy

substituent: molecule | product | deprotonation enthalpy (kcal/mol)
nitro: CNC(=O)NC[N+](=O)[O-] | CNC(=O)N[CH-][N+](=O)[O-] | 343.4
carbamoyl: CNC(=O)NCC(N)=O | CNC(=O)N[CH-]C(N)=O | 360.3
acetyl: CNC(=O)NCC(C)=O | CNC(=O)N[CH-]C(C)=O | 349.5
carboxy: CNC(=O)NCC(=O)O | CNC(=O)N[CH-]C(=O)O | 355.8
methoxycarbonyl: CNC(=O)NCC(=O)OC | CNC(=O)N[CH-]C(=O)OC | 356.5
formyl: CNC(=O)NCC=O | CNC(=O)N[CH-]C=O | 346.0
methylsulfonyl: CNC(=O)NCS(C)(=O)=O | CNC(=O)N[CH-]S(C)(=O)=O | 355.2
cyano: CNC(=O)NCC#N | CNC(=O)N[CH-]C#N | 355.4